Bond strengths, calculated (isolated molecules, 298.15 K, ±2 kJ/mol)

**CC(C)(C)C1CC(C=O)OC1=O**

bond  radicals formed                   bond dissociation enthalpy (kJ/mol)
C-H   [CH2]C(C)(C)C1CC(C=O)OC1=O + [H]  426
C-H   CC(C)(C)C1[CH]C(C=O)OC1=O + [H]   409
C-H   CC(C)(C)[C]1CC(C=O)OC1=O + [H]    382
C-H   CC(C)(C)C1CC([C]=O)OC1=O + [H]    378
C-C   [CH3] + C[C](C)C1CC(C=O)OC1=O     363
C-H   CC(C)(C)C1C[C](C=O)OC1=O + [H]    348
C-C   C[C](C)C + O=CC1C[CH]C(=O)O1      341
C-C   CC(C)(C)C1C[CH]OC1=O + [CH]=O     333

**CC(C)(C)C1CC(CN)C(=O)O1**

bond  radicals formed                    bond dissociation enthalpy (kJ/mol)
C-H   [CH2]C(C)(C)C1CC(CN)C(=O)O1 + [H]  429
N-H   CC(C)(C)C1CC(C[NH])C(=O)O1 + [H]   423
C-H   CC(C)(C)C1[CH]C(CN)C(=O)O1 + [H]   416
C-H   CC(C)(C)[C]1CC(CN)C(=O)O1 + [H]    403
C-H   CC(C)(C)C1C[C](CN)C(=O)O1 + [H]    391
C-H   CC(C)(C)C1CC([CH]N)C(=O)O1 + [H]   384
C-N   [CH2]C1CC(C(C)(C)C)OC1=O + [NH2]   368
C-C   [CH3] + C[C](C)C1CC(CN)C(=O)O1     367
C-C   C[C](C)C + NCC1C[CH]OC1=O          365
C-C   CC(C)(C)C1C[CH]C(=O)O1 + [CH2]N    332

**CC(C)(C)C1CC(CO)C(=O)O1**

bond  radicals formed                    bond dissociation enthalpy (kJ/mol)
O-H   CC(C)(C)C1CC(C[O])C(=O)O1 + [H]    449
C-H   [CH2]C(C)(C)C1CC(CO)C(=O)O1 + [H]  430
C-H   CC(C)(C)C1[CH]C(CO)C(=O)O1 + [H]   413
C-O   [CH2]C1CC(C(C)(C)C)OC1=O + [OH]    405
C-H   CC(C)(C)[C]1CC(CO)C(=O)O1 + [H]    404
C-H   CC(C)(C)C1CC([CH]O)C(=O)O1 + [H]   395
C-H   CC(C)(C)C1C[C](CO)C(=O)O1 + [H]    391
C-C   [CH3] + C[C](C)C1CC(CO)C(=O)O1     368
C-C   C[C](C)C + O=C1O[CH]CC1CO          366
C-C   CC(C)(C)C1C[CH]C(=O)O1 + [CH2]O    352

**CC(C)(C)C1CC(Cc2ccccc2)OC1=O**

bond  radicals formed                          bond dissociation enthalpy (kJ/mol)
C-H   CC(C)(C)C1CC(Cc2cc[c]cc2)OC1=O + [H]     473
C-H   CC(C)(C)C1CC(Cc2c[c]ccc2)OC1=O + [H]     472
C-H   CC(C)(C)C1CC(Cc2[c]cccc2)OC1=O + [H]     470
C-C   [CH2]C1CC(C(C)(C)C)C(=O)O1 + [c]1ccccc1  441
C-H   [CH2]C(C)(C)C1CC(Cc2ccccc2)OC1=O + [H]   430
C-H   CC(C)(C)C1[CH]C(Cc2ccccc2)OC1=O + [H]    412
C-H   CC(C)(C)C1C[C](Cc2ccccc2)OC1=O + [H]     403
C-H   CC(C)(C)C1CC([CH]c2ccccc2)OC1=O + [H]    383
C-H   CC(C)(C)[C]1CC(Cc2ccccc2)OC1=O + [H]     379
C-C   [CH3] + C[C](C)C1CC(Cc2ccccc2)OC1=O      365
C-C   C[C](C)C + O=C1[CH]CC(Cc2ccccc2)O1       343
C-C   CC(C)(C)C1C[CH]OC1=O + [CH2]c1ccccc1     330